Geometry of CC(C)(C)c1ccnc2ccccc12, C13H15N (computed, gas phase, Å, at the energy minimum):

29
C13H15N
H -1.340 -0.279 3.032
C 0.282 0.875 -2.129
C 0.227 -0.389 1.550
N 1.455 1.569 -2.184
H -1.925 0.083 1.410
C -1.085 0.203 2.087
H -0.062 1.358 -4.180
H -0.962 1.270 2.274
H 0.958 -0.635 3.551
C 1.281 -0.144 2.634
C -0.472 0.839 -3.327
C -1.437 -0.467 -1.067
H 2.456 1.087 0.965
H -2.235 0.150 -4.305
H -0.607 -2.221 0.647
C -2.149 -0.486 -2.239
C 2.163 1.608 -1.085
C -0.192 0.212 -0.961
H -3.093 -1.012 -2.279
C 0.615 0.276 0.228
C 0.132 -1.912 1.380
H -1.847 -0.984 -0.218
C 1.788 0.986 0.124
H 1.096 -2.311 1.064
H 1.401 0.918 2.850
H 3.095 2.159 -1.129
H 2.251 -0.557 2.358
H -0.127 -2.369 2.336
C -1.666 0.173 -3.387

Rotational constants (GHz): 1.156, 0.601, 0.434